# Calculated heats of reaction (isolated molecules, 298.15 K, machine-learned potential, ±3 kJ/mol)

| reaction | type | heat of reaction (kJ/mol) | ΔG (kJ/mol) | log10 K |
| --- | --- | --- | --- | --- |
| C=CC1CCCC1S(C)(=O)=O + hydrogen bromide (Br) ⇌ CC(Br)C1CCCC1S(C)(=O)=O | addition of hydrogen bromide to the C=C bond | -87 | -40 | 7.1 |
| C=CC1CCCC1SC + hydrogen chloride (Cl) ⇌ CSC1CCCC1C(C)Cl | addition of hydrogen chloride to the C=C bond | -80 | -34 | 6.0 |
| C=CC1CCCC1c1ccccc1 + hydrogen bromide (Br) ⇌ BrCCC1CCCC1c1ccccc1 | addition of hydrogen bromide to the C=C bond | -74 | -29 | 5.0 |
| CC(=O)C1CCCC1Br + hydroxylamine (NO) ⇌ CC(=NO)C1CCCC1Br + water (O) | oxime formation | -43 | -33 | 5.8 |
| CC(=O)C1CCCC1C(=O)OO + methane (C) ⇌ CC(=O)C1CCCC1C + performic acid (O=COO) | exchange of groups with methane | 46 | 36 | -6.3 |
| CC(=O)C1CCCC1C(C)(C)C + chlorine (ClCl) ⇌ CC(=O)C1C(Cl)CCC1C(C)(C)C + hydrogen chloride (Cl) | chlorination of a saturated carbon | -132 | -128 | 22.3 |
| CC(=O)C1CCCC1C(F)(F)F + hydrogen cyanide (C#N) ⇌ CC(O)(C#N)C1CCCC1C(F)(F)F | addition of hydrogen cyanide to the carbonyl group | -44 | 7 | -1.2 |
| CC(=O)C1CCCC1C(N)=O + hydrogen cyanide (C#N) ⇌ CC(O)(C#N)C1CCCC1C(N)=O | addition of hydrogen cyanide to the carbonyl group | -49 | 2 | -0.4 |